Computed dissociation curves (gas phase, molecules kept rigid in the shapes that they have in contact, zero with the same shapes far apart, from a machine-learned potential, ±0.004 eV)

F[C@@H]1O[C@@H]1Br and CN (methylamine), C···N

{"distance_angstrom": 2.80, "interaction_energy_ev": -0.111}
{"distance_angstrom": 3.00, "interaction_energy_ev": -0.202}
{"distance_angstrom": 3.20, "interaction_energy_ev": -0.224}
{"distance_angstrom": 3.40, "interaction_energy_ev": -0.213}
{"distance_angstrom": 3.60, "interaction_energy_ev": -0.190}
{"distance_angstrom": 3.90, "interaction_energy_ev": -0.151}
{"distance_angstrom": 4.20, "interaction_energy_ev": -0.117}
{"distance_angstrom": 4.70, "interaction_energy_ev": -0.077}
{"distance_angstrom": 5.20, "interaction_energy_ev": -0.052}
{"distance_angstrom": 6.20, "interaction_energy_ev": -0.026}
{"distance_angstrom": 7.20, "interaction_energy_ev": -0.014}
{"distance_angstrom": 9.20, "interaction_energy_ev": -0.006}

C#C[C@@H]1CS1 and FC(F)F (fluoroform), S···C

{"distance_angstrom": 3.37, "interaction_energy_ev": -0.115}
{"distance_angstrom": 3.57, "interaction_energy_ev": -0.180}
{"distance_angstrom": 3.77, "interaction_energy_ev": -0.195}
{"distance_angstrom": 3.97, "interaction_energy_ev": -0.186}
{"distance_angstrom": 4.17, "interaction_energy_ev": -0.168}
{"distance_angstrom": 4.47, "interaction_energy_ev": -0.136}
{"distance_angstrom": 4.77, "interaction_energy_ev": -0.107}
{"distance_angstrom": 5.27, "interaction_energy_ev": -0.069}
{"distance_angstrom": 5.77, "interaction_energy_ev": -0.044}
{"distance_angstrom": 6.77, "interaction_energy_ev": -0.017}
{"distance_angstrom": 7.77, "interaction_energy_ev": -0.007}
{"distance_angstrom": 9.77, "interaction_energy_ev": -0.002}

OB(O)/C=C/F and CNC (dimethylamine), H···N

{"distance_angstrom": 1.39, "interaction_energy_ev": -0.174}
{"distance_angstrom": 1.59, "interaction_energy_ev": -0.447}
{"distance_angstrom": 1.79, "interaction_energy_ev": -0.506}
{"distance_angstrom": 1.99, "interaction_energy_ev": -0.474}
{"distance_angstrom": 2.19, "interaction_energy_ev": -0.412}
{"distance_angstrom": 2.49, "interaction_energy_ev": -0.313}
{"distance_angstrom": 2.79, "interaction_energy_ev": -0.231}
{"distance_angstrom": 3.29, "interaction_energy_ev": -0.140}
{"distance_angstrom": 3.79, "interaction_energy_ev": -0.087}
{"distance_angstrom": 4.79, "interaction_energy_ev": -0.039}
{"distance_angstrom": 5.79, "interaction_energy_ev": -0.019}
{"distance_angstrom": 7.79, "interaction_energy_ev": -0.007}

O=C1OC[C@@H]1O and NC=O (formamide), H···O

{"distance_angstrom": 1.37, "interaction_energy_ev": -0.290}
{"distance_angstrom": 1.57, "interaction_energy_ev": -0.649}
{"distance_angstrom": 1.77, "interaction_energy_ev": -0.727}
{"distance_angstrom": 1.97, "interaction_energy_ev": -0.685}
{"distance_angstrom": 2.17, "interaction_energy_ev": -0.600}
{"distance_angstrom": 2.47, "interaction_energy_ev": -0.465}
{"distance_angstrom": 2.77, "interaction_energy_ev": -0.352}
{"distance_angstrom": 3.27, "interaction_energy_ev": -0.223}
{"distance_angstrom": 3.77, "interaction_energy_ev": -0.147}
{"distance_angstrom": 4.77, "interaction_energy_ev": -0.072}
{"distance_angstrom": 5.77, "interaction_energy_ev": -0.040}
{"distance_angstrom": 7.77, "interaction_energy_ev": -0.017}

CC#C[SiH3] and O=c1cc[nH]c(=O)[nH]1 (uracil), C···H

{"distance_angstrom": 1.97, "interaction_energy_ev": -0.147}
{"distance_angstrom": 2.17, "interaction_energy_ev": -0.303}
{"distance_angstrom": 2.37, "interaction_energy_ev": -0.338}
{"distance_angstrom": 2.57, "interaction_energy_ev": -0.320}
{"distance_angstrom": 2.77, "interaction_energy_ev": -0.280}
{"distance_angstrom": 3.07, "interaction_energy_ev": -0.217}
{"distance_angstrom": 3.37, "interaction_energy_ev": -0.163}
{"distance_angstrom": 3.87, "interaction_energy_ev": -0.101}
{"distance_angstrom": 4.37, "interaction_energy_ev": -0.065}
{"distance_angstrom": 5.37, "interaction_energy_ev": -0.030}
{"distance_angstrom": 6.37, "interaction_energy_ev": -0.017}
{"distance_angstrom": 8.37, "interaction_energy_ev": -0.006}

ClCCCBr and Cc1ccccc1 (toluene), Cl···C

{"distance_angstrom": 3.31, "interaction_energy_ev": -0.104}
{"distance_angstrom": 3.51, "interaction_energy_ev": -0.198}
{"distance_angstrom": 3.71, "interaction_energy_ev": -0.220}
{"distance_angstrom": 3.91, "interaction_energy_ev": -0.208}
{"distance_angstrom": 4.11, "interaction_energy_ev": -0.184}
{"distance_angstrom": 4.41, "interaction_energy_ev": -0.144}
{"distance_angstrom": 4.71, "interaction_energy_ev": -0.109}
{"distance_angstrom": 5.21, "interaction_energy_ev": -0.068}
{"distance_angstrom": 5.71, "interaction_energy_ev": -0.044}
{"distance_angstrom": 6.71, "interaction_energy_ev": -0.020}
{"distance_angstrom": 7.71, "interaction_energy_ev": -0.010}
{"distance_angstrom": 9.71, "interaction_energy_ev": -0.004}